Distorted molecules, calculated forces (eV/Å, ±0.009) and positions (Å). Atoms in the order of the SMILES, hydrogens last

# CC(C)/C=C/C=C/C=C\CC#N

Energy above the relaxed shape: 0.60 eV

27
forces, positions
C 0.42 2.64 -1.60 -1.54 1.80 3.55
C 0.97 0.41 0.31 -1.30 2.12 2.05
C 0.04 -2.14 -1.82 -0.92 3.65 1.91
C -1.28 0.20 -0.41 -0.18 1.25 1.52
C -1.29 0.47 0.09 -0.31 0.38 0.49
C 3.27 0.60 1.79 0.73 -0.45 0.01
C -3.81 0.51 -1.55 0.69 -1.31 -1.00
C 1.85 -1.54 -0.77 1.74 -2.08 -1.49
C 0.25 0.82 1.09 1.75 -2.97 -2.52
C 0.16 -2.23 -0.71 0.55 -3.27 -3.34
C 0.21 0.02 -2.13 0.80 -2.97 -4.75
N -0.28 -0.19 1.94 1.00 -2.80 -5.89
H 0.55 0.03 0.26 -0.67 2.02 4.14
H -0.77 -2.71 0.44 -1.83 0.84 3.68
H -0.53 0.25 0.53 -2.32 2.47 3.85
H 0.17 0.10 0.12 -2.21 1.91 1.48
H 0.55 0.15 0.43 0.00 3.85 2.43
H -0.83 0.82 0.43 -1.71 4.23 2.28
H -0.13 0.09 0.78 -0.76 3.85 0.83
H 0.85 0.01 0.36 0.75 1.34 2.02
H 0.51 -0.01 0.19 -1.30 0.31 0.00
H -1.49 -0.08 -0.47 1.75 -0.35 0.52
H 1.16 -0.40 0.40 -0.31 -1.30 -1.53
H 0.12 -0.04 -0.04 2.68 -1.96 -0.95
H -0.32 0.16 0.04 2.68 -3.49 -2.76
H 0.27 1.59 -0.16 0.31 -4.40 -3.27
H -0.62 0.45 0.45 -0.32 -2.74 -3.05

# C=C[C@@H](O)C[C@@H](S)C=C

Energy above the relaxed shape: 1.28 eV

21
forces, positions
C 0.03 0.05 -0.01 2.37 2.33 0.21
C -0.03 -0.01 -0.02 1.10 2.17 -0.16
C -0.01 0.03 0.02 0.27 0.99 0.23
O 0.00 -0.03 -0.04 -0.88 1.42 0.97
C 0.17 -0.12 0.14 -0.25 0.25 -0.98
C -2.28 1.82 -0.11 -1.10 -0.96 -0.60
S 0.12 -0.11 0.17 -1.77 -1.63 -2.17
C 7.56 -1.76 -7.97 -0.48 -1.92 0.22
C -2.36 -1.50 6.14 -0.61 -2.44 1.34
H 0.00 -0.02 0.00 2.87 1.60 0.83
H -0.01 -0.02 0.01 2.94 3.20 -0.09
H 0.01 0.00 0.01 0.61 2.92 -0.78
H 0.01 -0.01 -0.01 0.87 0.31 0.85
H 0.01 0.02 0.03 -0.58 1.94 1.71
H 0.01 -0.04 0.01 0.60 -0.08 -1.59
H -0.05 -0.08 0.01 -0.84 0.94 -1.59
H -0.48 0.61 -0.38 -1.93 -0.63 0.02
H 0.00 0.00 -0.01 -2.41 -2.67 -1.62
H -2.58 1.29 1.58 0.54 -2.41 -0.42
H -0.21 -0.26 0.77 -1.46 -2.04 1.88
H 0.09 0.13 -0.36 -0.01 -3.20 1.83

# Nc1ccc([C@H]2C=C[C@@H](O)C=C2)cc1

Energy above the relaxed shape: 8.11 eV

27
forces, positions
N 4.67 -4.43 -2.06 -0.41 -0.80 -4.43
C -2.11 -0.87 -1.41 0.01 -0.70 -3.07
C 0.17 0.10 1.63 -0.85 0.05 -2.30
C 2.41 -1.36 -1.87 -0.61 0.13 -0.92
C -0.93 2.19 1.59 0.53 -0.49 -0.42
C -0.20 -1.97 0.35 0.84 -0.23 1.10
C 8.69 -6.28 -12.03 1.05 1.22 1.54
C -1.02 9.37 5.78 0.40 1.81 2.35
C -2.18 13.45 7.83 -0.46 1.08 3.15
O 6.10 0.28 19.73 -1.88 1.91 3.06
C -5.57 -15.24 -0.85 -0.81 -0.09 2.91
C 3.19 0.63 -3.86 -0.26 -0.87 2.03
C 3.25 -0.30 10.83 1.39 -1.11 -1.34
C -7.27 3.09 -7.90 1.14 -1.42 -2.50
H -1.20 3.40 1.85 0.01 -1.75 -4.94
H -1.38 0.54 0.80 -1.31 -0.74 -4.83
H -0.19 0.08 -0.56 -1.71 0.55 -2.68
H -1.63 1.19 1.40 -1.13 0.76 -0.30
H -0.39 0.71 0.49 1.77 -0.84 1.20
H -2.17 0.29 2.40 1.93 1.56 0.76
H -1.41 -2.83 -0.34 0.73 2.95 2.61
H -0.35 -0.21 -1.98 -0.25 1.27 4.29
H -4.53 -0.93 -19.33 -2.06 1.87 2.31
H 1.13 2.06 -0.19 -1.60 -0.73 3.47
H -0.69 -0.53 0.55 -0.46 -1.88 1.72
H 0.17 0.52 0.39 2.25 -1.65 -0.92
H 3.44 -2.95 -3.25 1.68 -1.85 -3.17

# FC(F)(F)O/C=C\Cc1ccccc1

Energy above the relaxed shape: 0.72 eV

23
forces, positions
F 10.17 -2.55 2.14 4.21 2.24 0.48
C -7.48 1.78 -1.57 3.10 2.51 0.24
F -0.66 0.71 -0.70 3.08 3.44 -0.69
F -1.00 0.48 0.54 2.57 3.02 1.36
O -1.02 -0.54 -0.31 2.40 1.45 -0.22
C -0.04 0.15 -0.18 2.30 0.38 0.66
C 0.03 0.01 0.01 1.52 -0.65 0.36
C -0.01 0.03 0.03 0.66 -0.76 -0.86
C 0.02 -0.01 -0.02 -0.81 -0.79 -0.50
C -0.01 -0.01 -0.01 -1.58 -1.92 -0.74
C -0.03 0.01 0.01 -2.93 -1.95 -0.39
C 0.05 -0.02 -0.01 -3.51 -0.83 0.20
C -0.01 0.01 0.01 -2.74 0.30 0.44
C 0.02 0.01 0.00 -1.40 0.32 0.09
H 0.00 -0.02 0.04 2.90 0.45 1.55
H 0.00 -0.03 0.01 1.49 -1.46 1.08
H 0.00 0.00 0.01 0.86 0.07 -1.53
H 0.00 -0.02 -0.01 0.92 -1.68 -1.40
H 0.00 0.00 0.01 -1.13 -2.79 -1.20
H 0.00 0.00 0.00 -3.52 -2.83 -0.58
H -0.03 0.00 0.00 -4.56 -0.85 0.47
H 0.00 0.00 0.00 -3.19 1.17 0.90
H -0.01 -0.01 0.00 -0.80 1.20 0.29

# C=C(C)COC(=O)/C=C\N(C)C

Energy above the relaxed shape: 9.37 eV

27
forces, positions
C 3.09 -3.51 -1.61 0.22 -0.62 2.78
C 0.74 -0.51 0.00 1.05 -1.60 2.25
C -4.32 -0.46 8.30 2.36 -2.12 2.86
C -10.90 -0.13 7.55 1.04 -2.48 0.97
O 2.58 -3.41 3.08 -0.64 -1.79 0.22
C 2.76 1.00 -2.09 -0.30 -0.83 -0.52
O -4.35 -0.12 0.19 0.95 -0.48 -0.71
C 5.93 8.13 -1.92 -1.59 -0.48 -1.18
C 13.33 -2.41 9.66 -1.72 0.82 -1.87
N -2.51 -3.87 -0.37 -1.01 2.01 -1.86
C 2.52 -2.26 -4.73 -1.33 2.87 -2.92
C -5.32 4.38 -3.61 -0.01 2.34 -0.85
H -1.72 0.86 -0.71 -0.60 -0.41 2.19
H 0.02 0.28 0.47 0.45 -0.19 3.72
H -0.28 -1.81 -2.38 2.51 -1.42 3.89
H 0.77 3.31 -2.61 2.28 -3.28 3.43
H 3.94 0.20 -2.65 3.04 -1.70 2.27
H 4.75 0.93 -6.02 1.53 -2.38 0.18
H 1.72 1.72 -0.74 0.48 -3.48 1.23
H -3.22 -2.39 0.04 -2.34 -1.12 -1.07
H -13.74 0.08 -8.06 -2.48 0.73 -2.26
H -1.09 3.53 1.43 -1.40 3.84 -2.67
H -2.91 -1.08 1.39 -0.26 3.05 -3.67
H 1.93 1.02 1.07 -2.23 2.45 -3.53
H 6.00 -1.37 -1.72 0.81 1.98 -1.18
H 1.54 -0.09 1.29 -0.26 3.41 -0.89
H -1.28 -2.03 4.76 -0.31 1.82 -0.09

# CCC(=O)NCS(C)(=O)=O

Energy above the relaxed shape: 4.39 eV

21
forces, positions
C -1.80 5.77 2.93 2.92 0.04 -1.08
C -2.76 -6.60 1.09 1.72 1.13 -1.22
C -2.05 -3.10 0.67 0.75 0.97 0.02
O -0.21 1.80 -3.57 1.02 0.61 1.20
N 8.18 -0.83 15.54 -0.66 0.90 -0.40
C 2.07 -4.45 4.96 -1.64 0.86 0.57
S 6.77 4.26 4.26 -2.44 -0.86 0.56
C -0.82 3.76 -0.32 -1.06 -1.97 1.10
O -3.67 -0.80 3.02 -3.38 -0.83 1.55
O -2.05 -2.16 -7.22 -2.68 -0.96 -0.76
H 2.63 0.61 -2.65 3.61 0.41 -1.70
H -0.52 -0.82 -0.17 3.37 0.22 -0.09
H -1.12 -3.52 -0.54 2.60 -0.88 -1.30
H 1.46 1.01 1.32 1.04 0.84 -2.12
H 1.82 4.22 -0.58 1.90 2.09 -1.09
H -4.73 2.32 -15.00 -0.96 1.01 -1.16
H 0.08 -0.26 -2.45 -1.26 0.95 1.69
H -2.95 2.50 -1.02 -2.40 1.51 0.65
H 0.18 -0.19 0.01 -0.84 -1.69 2.12
H 0.75 0.12 -0.28 -0.27 -1.86 0.40
H -1.25 -3.65 -0.01 -1.55 -2.83 0.97

# CCC[C@@H](C)N[N+](=O)[O-]

Energy above the relaxed shape: 1.24 eV

21
forces, positions
C 0.48 1.12 1.71 -2.55 -1.69 -0.24
C -2.38 -1.05 1.76 -1.64 -0.46 0.08
C 2.53 1.17 -2.03 -0.23 -0.82 0.14
C 2.56 -2.27 -4.93 0.70 0.37 0.46
C 0.61 -0.10 -1.58 2.16 -0.04 0.68
N -1.77 -4.04 -1.73 0.66 1.36 -0.67
N 1.65 4.84 5.38 1.25 2.47 -0.61
O 0.21 0.09 -1.18 1.31 2.92 0.57
O -0.15 -0.60 -1.31 1.69 3.09 -1.56
H 0.37 -0.49 -1.03 -2.32 -2.14 -1.16
H -0.74 0.17 -0.20 -3.56 -1.35 -0.25
H 0.18 -0.24 -0.02 -2.49 -2.42 0.56
H 0.16 -0.54 -0.94 -1.95 0.00 1.06
H -0.18 1.57 -1.41 -1.84 0.24 -0.65
H -0.47 -0.02 0.81 0.15 -1.21 -0.84
H 0.47 -1.15 1.05 -0.09 -1.55 0.88
H -2.13 3.08 4.90 0.40 0.87 1.23
H -0.83 -0.38 -0.01 2.88 0.80 0.82
H 0.18 -0.58 0.96 2.20 -0.68 1.53
H -0.39 0.53 0.67 2.53 -0.64 -0.19
H -0.35 -1.11 -0.88 0.92 1.01 -1.57

# C=C[C@@](N)(C#N)CS(C)(=O)=O

Energy above the relaxed shape: 8.46 eV

21
forces, positions
C -2.99 -0.20 0.60 -2.85 -1.03 0.72
C -2.70 -0.43 0.12 -1.67 -0.75 0.15
C 5.51 -1.85 -6.05 -0.79 0.34 0.48
N -6.83 0.56 -1.80 -0.36 1.33 -0.69
C -3.42 5.02 8.50 -1.19 1.08 1.52
N 2.23 -2.33 -4.34 -1.67 1.64 2.49
C -0.34 -2.63 7.78 0.66 -0.22 0.62
S -10.24 10.46 -12.18 1.76 -0.95 -0.42
C -12.96 -3.73 -15.88 2.56 0.66 -0.81
O 4.25 0.32 4.88 0.69 -1.17 -1.74
O 5.87 -7.11 3.58 2.55 -1.96 -0.12
H 2.54 1.45 1.45 -3.68 -1.74 0.20
H 0.82 -0.95 -1.98 -3.23 -0.49 1.68
H 0.48 -0.95 -1.53 -1.35 -1.27 -0.69
H 0.58 0.59 3.10 -0.47 0.82 -1.69
H 3.46 -0.34 -0.68 -1.43 1.80 -0.68
H -0.49 1.22 0.10 0.57 -1.20 1.24
H -0.22 -0.75 -1.30 1.18 0.45 1.39
H 14.59 2.92 10.79 3.27 0.73 -0.36
H 1.53 -2.04 2.39 1.86 1.49 -1.33
H -1.67 0.78 2.45 3.18 0.29 -1.88